## Effects of one substituent, calculated (isolated molecules, 298.15 K, ±0.5 kcal/mol)

### Bond dissociation enthalpy

substituent	molecule	product	bond dissociation enthalpy (kcal/mol)
methoxymethyl	COCc1cccc(C)c1	COCc1[c]c(C)ccc1 + [H]	112.5
fluoromethyl	Cc1cccc(CF)c1	Cc1[c]c(CF)ccc1 + [H]	112.5
silyl	Cc1cccc([SiH3])c1	Cc1[c]c([SiH3])ccc1 + [H]	111.0
phenoxy	Cc1cccc(Oc2ccccc2)c1	Cc1[c]c(Oc2ccccc2)ccc1 + [H]	113.5
nitro	Cc1cccc([N+](=O)[O-])c1	Cc1[c]c([N+](=O)[O-])ccc1 + [H]	115.3
oxiranyl	Cc1cccc(C2CO2)c1	Cc1[c]c(C2CO2)ccc1 + [H]	112.8
dihydroxyboryl	Cc1cccc(B(O)O)c1	Cc1[c]c(B(O)O)ccc1 + [H]	110.1
aminomethyl	Cc1cccc(CN)c1	Cc1[c]c(CN)ccc1 + [H]	112.2
2-thienyl	Cc1cccc(-c2cccs2)c1	Cc1[c]c(-c2cccs2)ccc1 + [H]	112.5
cyclobutyl	Cc1cccc(C2CCC2)c1	Cc1[c]c(C2CCC2)ccc1 + [H]	111.9
methoxy	COc1cccc(C)c1	COc1[c]c(C)ccc1 + [H]	112.5
fluoro	Cc1cccc(F)c1	Cc1[c]c(F)ccc1 + [H]	115.1

substituent	molecule	product	bond dissociation enthalpy (kcal/mol)
methylsulfonyl	C=CCC(N)CS(C)(=O)=O	C=CC[CH]N + [CH2]S(C)(=O)=O	86.6
hydroxy	C=CCC(N)CO	C=CC[CH]N + [CH2]O	81.1
carbamoyl	C=CCC(N)CC(N)=O	C=CC[CH]N + [CH2]C(N)=O	81.9
benzyl	C=CCC(N)CCc1ccccc1	C=CC[CH]N + [CH2]Cc1ccccc1	83.3
cyano	C=CCC(N)CC#N	C=CC[CH]N + [CH2]C#N	77.4
methoxy	C=CCC(N)COC	C=CC[CH]N + [CH2]OC	80.0
methoxycarbonyl	C=CCC(N)CC(=O)OC	C=CC[CH]N + [CH2]C(=O)OC	80.1
phenyl	C=CCC(N)Cc1ccccc1	C=CC[CH]N + [CH2]c1ccccc1	71.9
ethyl	C=CCC(N)CCC	C=CC[CH]N + [CH2]CC	82.3
acetamido	C=CCC(N)CNC(C)=O	C=CC[CH]N + [CH2]NC(C)=O	78.3
fluoro	C=CCC(N)CF	C=CC[CH]N + [CH2]F	85.0
tert-butyl	C=CCC(N)CC(C)(C)C	C=CC[CH]N + [CH2]C(C)(C)C	80.6

### Proton affinity

substituent	molecule	product	proton affinity (kcal/mol)
H	CNC(=O)NC[N+](=O)[O-]	CNC(=[OH+])NC[N+](=O)[O-]	208.9
trifluoromethyl	O=C(NC[N+](=O)[O-])NCC(F)(F)F	O=[N+]([O-])CNC(=[OH+])NCC(F)(F)F	202.8
benzyl	O=C(NCCc1ccccc1)NC[N+](=O)[O-]	O=[N+]([O-])CNC(=[OH+])NCCc1ccccc1	217.8
carboxy	O=C(O)CNC(=O)NC[N+](=O)[O-]	O=C(O)CNC(=[OH+])NC[N+](=O)[O-]	207.8
bromo	O=C(NCBr)NC[N+](=O)[O-]	O=[N+]([O-])CNC(=[OH+])NCBr	202.5
ethyl	CCCNC(=O)NC[N+](=O)[O-]	CCCNC(=[OH+])NC[N+](=O)[O-]	210.9
vinyl	C=CCNC(=O)NC[N+](=O)[O-]	C=CCNC(=[OH+])NC[N+](=O)[O-]	211.9
methoxycarbonyl	COC(=O)CNC(=O)NC[N+](=O)[O-]	COC(=O)CNC(=[OH+])NC[N+](=O)[O-]	214.2
hydroxy	O=C(NCO)NC[N+](=O)[O-]	O=[N+]([O-])CNC(=[OH+])NCO	206.7
tert-butyl	CC(C)(C)CNC(=O)NC[N+](=O)[O-]	CC(C)(C)CNC(=[OH+])NC[N+](=O)[O-]	210.5
methylthio	CSCNC(=O)NC[N+](=O)[O-]	CSCNC(=[OH+])NC[N+](=O)[O-]	209.9
nitro	O=C(NC[N+](=O)[O-])NC[N+](=O)[O-]	O=[N+]([O-])CNC(=[OH+])NC[N+](=O)[O-]	197.2